Computed bond dissociation enthalpies of O=C(O)C(COc1ccccc1)C(F)F (isolated molecules, 298.15 K, machine-learned potential, ±3 kJ/mol)

bond	radicals formed	bond dissociation enthalpy (kJ/mol)
C-O	O=[C]C(COc1ccccc1)C(F)F + hydroxyl radical, [OH]	461
C-C	O=[C]O + FC(F)[CH]COc1ccccc1	385
C-C	O=C(O)[CH]C(F)F + [CH2]Oc1ccccc1	353
C-O	[CH2]C(C(=O)O)C(F)F + phenoxy radical, [O]c1ccccc1	283
C-O	[O]CC(C(=O)O)C(F)F + phenyl radical, [c]1ccccc1	429
C-C	O=C(O)[CH]COc1ccccc1 + F[CH]F	368
C-F	O=C(O)C([CH]F)COc1ccccc1 + fluorine atom, [F]	506
O-H	[O]C(=O)C(COc1ccccc1)C(F)F + hydrogen atom, [H]	466
C-H	O=C(O)[C](COc1ccccc1)C(F)F + hydrogen atom, [H]	409
C-H	O=C(O)C([CH]Oc1ccccc1)C(F)F + hydrogen atom, [H]	406
C-H	O=C(O)C(COc1[c]cccc1)C(F)F + hydrogen atom, [H]	472
C-H	O=C(O)C(COc1c[c]ccc1)C(F)F + hydrogen atom, [H]	471
C-H	O=C(O)C(COc1cc[c]cc1)C(F)F + hydrogen atom, [H]	476
C-H	O=C(O)C(COc1ccccc1)[C](F)F + hydrogen atom, [H]	432